Conformers (calculated, gas phase, atoms numbered as in the SMILES, hydrogens last, from a machine-learned potential, ±0.1 kcal/mol)

**CC[C@@H]1C=C(C(F)(F)F)C1**

| conformer | shape | ΔE (kcal/mol) |
| --- | --- | --- |
| 1 | C1-C2-C3-C4 172°; C4-C5-C6-F7 1° | 0.00 |
| 2 | C1-C2-C3-C4 -71°; C4-C5-C6-F7 0° | 0.09 |
| 3 | C1-C2-C3-C4 44°; C4-C5-C6-F7 120° | 0.88 |

**CC[C@@H]1C=C(C(F)F)C1**

| conformer | shape | ΔE (kcal/mol) |
| --- | --- | --- |
| 1 | C1-C2-C3-C4 172°; C4-C5-C6-F7 120° | 0.00 |
| 2 | C1-C2-C3-C4 -72°; C4-C5-C6-F7 -122° | 0.10 |
| 3 | C1-C2-C3-C4 43°; C4-C5-C6-F7 -122° | 0.92 |

**CC[C@@H]1C=C(CCO)C1**

| conformer | shape | ΔE (kcal/mol) |
| --- | --- | --- |
| 1 | C1-C2-C3-C4 -70°; C4-C5-C6-C7 -103°; C5-C6-C7-O8 62°; C6-C7-O8-H21 -47° | 0.00 |
| 2 | C1-C2-C3-C4 171°; C4-C5-C6-C7 100°; C5-C6-C7-O8 -62°; C6-C7-O8-H21 48° | 0.04 |
| 3 | C1-C2-C3-C4 -71°; C4-C5-C6-C7 104°; C5-C6-C7-O8 -63°; C6-C7-O8-H21 47° | 0.10 |
| 4 | C1-C2-C3-C4 42°; C4-C5-C6-C7 -105°; C5-C6-C7-O8 62°; C6-C7-O8-H21 -49° | 0.49 |
| 5 | C1-C2-C3-C4 44°; C4-C5-C6-C7 102°; C5-C6-C7-O8 -62°; C6-C7-O8-H21 47° | 0.98 |

**CC[C@@H]1C=C(COC)C1**

| conformer | shape | ΔE (kcal/mol) |
| --- | --- | --- |
| 1 | C1-C2-C3-C4 172°; C4-C5-C6-O7 -127°; C5-C6-O7-C8 67° | 0.00 |
| 2 | C1-C2-C3-C4 172°; C4-C5-C6-O7 126°; C5-C6-O7-C8 -67° | 0.13 |
| 3 | C1-C2-C3-C4 173°; C4-C5-C6-O7 -124°; C5-C6-O7-C8 -177° | 0.49 |
| 4 | C1-C2-C3-C4 44°; C4-C5-C6-O7 -125°; C5-C6-O7-C8 68° | 0.76 |
| 5 | C1-C2-C3-C4 43°; C4-C5-C6-O7 126°; C5-C6-O7-C8 -67° | 1.09 |